Calculated positions (Å) and forces (eV/Å, ±0.009), a distorted molecule. Atoms in the order of the SMILES, hydrogens last

NCCBc1cccs1

Energy above the relaxed shape: 6.645 eV

N1: at (2.270, 0.225, -0.996); force (-1.966, -9.555, -23.404)
C2: at (2.269, -1.438, -0.696); force (-6.232, 4.546, -4.227)
C3: at (0.935, -1.511, 0.063); force (0.595, -1.643, 5.598)
B4: at (-0.428, -0.829, -0.408); force (3.991, -1.804, -4.802)
C5: at (-1.163, 0.275, 0.100); force (3.807, -0.963, 6.242)
C6: at (-2.192, 0.948, -0.218); force (-1.987, 2.207, 0.728)
C7: at (-2.684, 1.819, 0.717); force (-5.444, 3.615, 0.434)
C8: at (-2.138, 1.847, 1.980); force (1.645, -0.943, -1.418)
S9: at (-0.729, 0.777, 1.966); force (-1.412, 0.086, -1.773)
H10: at (2.421, 0.427, -0.260); force (5.209, 7.304, 21.571)
H11: at (3.124, 0.345, -1.725); force (-2.461, 0.070, 2.811)
H12: at (3.162, -1.716, -0.335); force (2.701, -1.360, 1.620)
H13: at (1.990, -1.763, -1.710); force (0.955, -0.497, 0.272)
H14: at (0.512, -2.611, 0.254); force (1.323, 1.645, -0.329)
H15: at (1.364, -1.177, 1.303); force (-1.794, -0.772, -3.184)
H16: at (-0.588, -1.097, -1.714); force (-0.310, 0.139, 2.143)
H17: at (-2.545, 0.814, -1.141); force (-1.809, -0.211, -3.411)
H18: at (-3.752, 2.446, 0.391); force (3.314, -1.620, 1.271)
H19: at (-2.346, 2.512, 2.808); force (-0.125, -0.242, -0.142)

Bond to hydrogen, length, relaxed length, force on H away from its neighbour:
N1–H10 0.778 1.012 23.314
N1–H11 1.129 1.011 -3.668
C2–H12 1.003 1.095 3.366
C2–H13 1.101 1.090 -0.346
C3–H14 1.194 1.094 -2.037
C3–H15 1.354 1.094 -3.675
B4–H16 1.343 1.196 -2.075
C6–H17 0.997 1.079 3.826
C7–H18 1.281 1.079 -3.880
C8–H19 1.082 1.077 -0.233